Bond strengths (calculated, gas phase, 298.15 K, some bonds left out, machine-learned potential, ±0.6 kcal/mol):

**Cc1nc(CCO)ncc1N**

bond: radicals formed; bond dissociation enthalpy (kcal/mol)
O-H: Cc1nc(CC[O])ncc1N + [H] (hydrogen atom); 107.6
C-H: Cc1nc(CCO)n[c]c1N + [H] (hydrogen atom); 105.9
C-N: Cc1[c]cnc(CCO)n1 + [NH2] (amino radical); 105.3
C-C: Cc1n[c]ncc1N + [CH2]CO; 105.3
C-C: [CH3] (methyl radical) + Nc1[c]nc(CCO)nc1; 99.6
C-O: [CH2]Cc1ncc(N)c(C)n1 + [OH] (hydroxyl radical); 97.7
C-H: Cc1nc(C[CH]O)ncc1N + [H] (hydrogen atom); 94.1
N-H: Cc1nc(CCO)ncc1[NH] + [H] (hydrogen atom); 91.0
C-H: [CH2]c1nc(CCO)ncc1N + [H] (hydrogen atom); 90.6
C-H: Cc1nc([CH]CO)ncc1N + [H] (hydrogen atom); 89.9
C-C: [CH2]c1ncc(N)c(C)n1 + [CH2]O; 78.5

**Cc1nc(CNC#N)sc1F**

C-F: Cc1[c]sc(CNC#N)n1 + [F] (fluorine atom); 123.3
C-N: Cc1nc(C[NH])sc1F + [C]#N; 112.9
C-C: [CH3] (methyl radical) + N#CNCc1n[c]c(F)s1; 109.5
C-C: Cc1n[c]sc1F + [CH2]NC#N; 97.0
N-H: Cc1nc(C[N]C#N)sc1F + [H] (hydrogen atom); 92.6
C-H: [CH2]c1nc(CNC#N)sc1F + [H] (hydrogen atom); 91.1
C-H: Cc1nc([CH]NC#N)sc1F + [H] (hydrogen atom); 79.4
C-N: [CH2]c1nc(C)c(F)s1 + N#C[NH]; 62.5

**Cc1nc(F)c(N)nc1C(C)c1nnon1**

C-F: Cc1n[c]c(N)nc1C(C)c1nnon1 + [F] (fluorine atom); 124.2
C-N: Cc1nc(F)[c]nc1C(C)c1nnon1 + [NH2] (amino radical); 106.9
C-H: [CH2]C(c1nnon1)c1nc(N)c(F)nc1C + [H] (hydrogen atom); 103.3
C-C: [CH3] (methyl radical) + CC(c1[c]nc(F)c(N)n1)c1nnon1; 102.2
C-C: C[CH]c1nc(N)c(F)nc1C + [c]1nnon1; 101.6
N-H: Cc1nc(F)c([NH])nc1C(C)c1nnon1 + [H] (hydrogen atom); 96.0
C-C: Cc1[c]nc(N)c(F)n1 + C[CH]c1nnon1; 88.8
C-H: [CH2]c1nc(F)c(N)nc1C(C)c1nnon1 + [H] (hydrogen atom); 88.6
C-H: C[C](c1nnon1)c1nc(N)c(F)nc1C + [H] (hydrogen atom); 85.5
C-C: Cc1nc(F)c(N)nc1[CH]c1nnon1 + [CH3] (methyl radical); 74.0

**Cc1nc(NC(=O)c2cccnc2)n(C(F)F)c1CO**

C-F: Cc1nc(NC(=O)c2cccnc2)n([CH]F)c1CO + [F] (fluorine atom); 119.8
C-N: Cc1n[c]n(C(F)F)c1CO + [NH]C(=O)c1cccnc1; 114.0
C-H: Cc1nc(NC(=O)c2[c]ccnc2)n(C(F)F)c1CO + [H] (hydrogen atom); 114.0
C-H: Cc1nc(NC(=O)c2c[c]cnc2)n(C(F)F)c1CO + [H] (hydrogen atom); 113.7
C-C: [CH3] (methyl radical) + O=C(Nc1n[c]c(CO)n1C(F)F)c1cccnc1; 111.3
C-C: Cc1[c]n(C(F)F)c(NC(=O)c2cccnc2)n1 + [CH2]O; 108.8
C-H: Cc1nc(NC(=O)c2cc[c]nc2)n(C(F)F)c1CO + [H] (hydrogen atom); 107.9
O-H: Cc1nc(NC(=O)c2cccnc2)n(C(F)F)c1C[O] + [H] (hydrogen atom); 107.4
C-H: Cc1nc(NC(=O)c2cccnc2)n([C](F)F)c1CO + [H] (hydrogen atom); 105.3
C-H: Cc1nc(NC(=O)c2[c]nccc2)n(C(F)F)c1CO + [H] (hydrogen atom); 104.6
C-C: Cc1nc(N[C]=O)n(C(F)F)c1CO + [c]1cccnc1; 103.1
N-H: Cc1nc([N]C(=O)c2cccnc2)n(C(F)F)c1CO + [H] (hydrogen atom); 91.8
C-H: [CH2]c1nc(NC(=O)c2cccnc2)n(C(F)F)c1CO + [H] (hydrogen atom); 90.6
C-H: Cc1nc(NC(=O)c2cccnc2)n(C(F)F)c1[CH]O + [H] (hydrogen atom); 87.6
C-O: [CH2]c1c(C)nc(NC(=O)c2cccnc2)n1C(F)F + [OH] (hydroxyl radical); 79.2
C-N: CC1=C(CO)[N]C(NC(=O)c2cccnc2)=N1 + F[CH]F; 73.7
C-N: Cc1nc([NH])n(C(F)F)c1CO + O=[C]c1cccnc1; 72.9

**Cc1nc(NC(C)c2cccc3cccc(CCO)c23)no1**

C-C: [CH3] (methyl radical) + CC(Nc1n[c]on1)c1cccc2cccc(CCO)c12; 114.8
C-N: Cc1n[c]no1 + CC([NH])c1cccc2cccc(CCO)c12; 114.6
C-H: Cc1nc(NC(C)c2cc[c]c3cccc(CCO)c23)no1 + [H] (hydrogen atom); 113.2
C-H: Cc1nc(NC(C)c2cccc3[c]ccc(CCO)c23)no1 + [H] (hydrogen atom); 113.1
C-H: Cc1nc(NC(C)c2c[c]cc3cccc(CCO)c23)no1 + [H] (hydrogen atom); 113.0
C-H: Cc1nc(NC(C)c2cccc3c[c]cc(CCO)c23)no1 + [H] (hydrogen atom); 113.0
C-H: Cc1nc(NC(C)c2cccc3cc[c]c(CCO)c23)no1 + [H] (hydrogen atom); 111.9
C-H: Cc1nc(NC(C)c2[c]ccc3cccc(CCO)c23)no1 + [H] (hydrogen atom); 110.6
O-H: Cc1nc(NC(C)c2cccc3cccc(CC[O])c23)no1 + [H] (hydrogen atom); 107.0
C-H: [CH2]C(Nc1noc(C)n1)c1cccc2cccc(CCO)c12 + [H] (hydrogen atom); 100.7
C-C: Cc1nc(NC(C)c2cccc3ccc[c]c23)no1 + [CH2]CO; 96.6
C-O: [CH2]Cc1cccc2cccc(C(C)Nc3noc(C)n3)c12 + [OH] (hydroxyl radical); 95.5
C-H: Cc1nc(NC(C)c2cccc3cccc(C[CH]O)c23)no1 + [H] (hydrogen atom); 94.4
N-H: Cc1nc([N]C(C)c2cccc3cccc(CCO)c23)no1 + [H] (hydrogen atom); 93.6
C-H: [CH2]c1nc(NC(C)c2cccc3cccc(CCO)c23)no1 + [H] (hydrogen atom); 93.0
C-H: Cc1nc(NC(C)c2cccc3cccc([CH]CO)c23)no1 + [H] (hydrogen atom); 88.3
C-C: C[CH]Nc1noc(C)n1 + OCCc1cccc2ccc[c]c12; 87.8
C-H: C[C](Nc1noc(C)n1)c1cccc2cccc(CCO)c12 + [H] (hydrogen atom); 85.4
C-C: [CH2]c1cccc2cccc(C(C)Nc3noc(C)n3)c12 + [CH2]O; 74.4
C-C: Cc1nc(N[CH]c2cccc3cccc(CCO)c23)no1 + [CH3] (methyl radical); 70.1
C-N: Cc1nc([NH])no1 + C[CH]c1cccc2cccc(CCO)c12; 69.1

**Cc1nc(OCc2cnns2)n[nH]1**

C-H: Cc1nc(OCc2[c]nns2)n[nH]1 + [H] (hydrogen atom); 116.6
C-C: [CH3] (methyl radical) + [c]1nc(OCc2cnns2)n[nH]1; 112.8
C-O: Cc1n[c]n[nH]1 + [O]Cc1cnns1; 111.3
C-C: [CH2]Oc1n[nH]c(C)n1 + [c]1cnns1; 106.8
N-H: CC1=NC(OCc2cnns2)=N[N]1 + [H] (hydrogen atom); 97.4
C-H: [CH2]c1nc(OCc2cnns2)n[nH]1 + [H] (hydrogen atom); 91.4
C-O: Cc1nc([O])n[nH]1 + [CH2]c1cnns1; 54.1

**Cc1nc2c(C(Br)=NOC(=O)O)onc2nc1[N+](=O)[O-]**

C-C: Cc1nc2[c]onc2nc1[N+](=O)[O-] + O=C(O)ON=[C]Br; 117.2
O-H: Cc1nc2c(C(Br)=NOC([O])=O)onc2nc1[N+](=O)[O-] + [H] (hydrogen atom); 112.0
C-O: Cc1nc2c(C(Br)=NO[C]=O)onc2nc1[N+](=O)[O-] + [OH] (hydroxyl radical); 111.8
C-C: [CH3] (methyl radical) + O=C(O)ON=C(Br)c1onc2nc([N+](=O)[O-])[c]nc12; 104.1
C-H: [CH2]c1nc2c(C(Br)=NOC(=O)O)onc2nc1[N+](=O)[O-] + [H] (hydrogen atom); 88.7
C-O: Cc1nc2c(C(Br)=N[O])onc2nc1[N+](=O)[O-] + O=[C]O; 74.6
C-Br: Cc1nc2c([C]=NOC(=O)O)onc2nc1[N+](=O)[O-] + [Br] (bromine atom); 70.6
N-O: Cc1nc2c(C(=[N])Br)onc2nc1[N+](=O)[O-] + [O]C(=O)O; 52.1